**Bond dissociation enthalpies, computed (gas phase, 298.15 K, some bonds left out, from a machine-learned potential, ±2 kJ/mol)**

**CC(=O)c1ccc(O)s1**

bond: radicals formed; bond dissociation enthalpy (kJ/mol)
- O-H: CC(=O)c1ccc([O])s1 + hydrogen atom, [H]; 301
- C-C: methyl radical, [CH3] + O=[C]c1ccc(O)s1; 354
- C-H: [CH2]C(=O)c1ccc(O)s1 + hydrogen atom, [H]; 405
- C-C: acetyl radical, C[C]=O + Oc1cc[c]s1; 443
- C-O: CC(=O)c1cc[c]s1 + hydroxyl radical, [OH]; 467
- C-H: CC(=O)c1[c]cc(O)s1 + hydrogen atom, [H]; 481
- C-H: CC(=O)c1c[c]c(O)s1 + hydrogen atom, [H]; 487

**CC(=O)c1ccc(S(C)(=O)=O)s1**

- C-S: CC(=O)c1ccc([S](=O)=O)s1 + methyl radical, [CH3]; 305
- C-S: CC(=O)c1cc[c]s1 + C[S](=O)=O; 354
- C-C: methyl radical, [CH3] + CS(=O)(=O)c1ccc([C]=O)s1; 360
- C-H: [CH2]C(=O)c1ccc(S(C)(=O)=O)s1 + hydrogen atom, [H]; 404
- C-C: acetyl radical, C[C]=O + CS(=O)(=O)c1cc[c]s1; 429
- C-H: [CH2]S(=O)(=O)c1ccc(C(C)=O)s1 + hydrogen atom, [H]; 435
- C-H: CC(=O)c1[c]cc(S(C)(=O)=O)s1 + hydrogen atom, [H]; 484
- C-H: CC(=O)c1c[c]c(S(C)(=O)=O)s1 + hydrogen atom, [H]; 491

**CC(=O)c1ccc(S)s1**

- S-H: CC(=O)c1ccc([S])s1 + hydrogen atom, [H]; 315
- C-S: CC(=O)c1cc[c]s1 + sulfanyl radical, [SH]; 381
- C-H: [CH2]C(=O)c1ccc(S)s1 + hydrogen atom, [H]; 405
- C-C: acetyl radical, C[C]=O + Sc1cc[c]s1; 431
- C-H: CC(=O)c1c[c]c(S)s1 + hydrogen atom, [H]; 487

**CC(C)(C)c1ccc(Cl)s1**

- C-C: methyl radical, [CH3] + C[C](C)c1ccc(Cl)s1; 304
- C-Cl: CC(C)(C)c1cc[c]s1 + chlorine atom, [Cl]; 410
- C-H: [CH2]C(C)(C)c1ccc(Cl)s1 + hydrogen atom, [H]; 429
- C-C: tert-butyl radical, C[C](C)C + Clc1cc[c]s1; 440
- C-H: CC(C)(C)c1[c]cc(Cl)s1 + hydrogen atom, [H]; 480
- C-H: CC(C)(C)c1c[c]c(Cl)s1 + hydrogen atom, [H]; 489

**CC(C)(C)c1ccc(N)s1**

- C-C: methyl radical, [CH3] + C[C](C)c1ccc(N)s1; 301
- N-H: CC(C)(C)c1ccc([NH])s1 + hydrogen atom, [H]; 334
- C-H: [CH2]C(C)(C)c1ccc(N)s1 + hydrogen atom, [H]; 430
- C-N: CC(C)(C)c1cc[c]s1 + amino radical, [NH2]; 436
- C-C: tert-butyl radical, C[C](C)C + Nc1cc[c]s1; 438
- C-H: CC(C)(C)c1[c]cc(N)s1 + hydrogen atom, [H]; 478
- C-H: CC(C)(C)c1c[c]c(N)s1 + hydrogen atom, [H]; 484

**CC(C)(C)c1ccc(S(C)(=O)=O)s1**

- C-S: CC(C)(C)c1ccc([S](=O)=O)s1 + methyl radical, [CH3]; 303
- C-C: methyl radical, [CH3] + C[C](C)c1ccc(S(C)(=O)=O)s1; 304
- C-S: CC(C)(C)c1cc[c]s1 + C[S](=O)=O; 363
- C-H: [CH2]C(C)(C)c1ccc(S(C)(=O)=O)s1 + hydrogen atom, [H]; 430
- C-H: [CH2]S(=O)(=O)c1ccc(C(C)(C)C)s1 + hydrogen atom, [H]; 434
- C-C: tert-butyl radical, C[C](C)C + CS(=O)(=O)c1cc[c]s1; 442
- C-H: CC(C)(C)c1[c]cc(S(C)(=O)=O)s1 + hydrogen atom, [H]; 482
- C-H: CC(C)(C)c1c[c]c(S(C)(=O)=O)s1 + hydrogen atom, [H]; 490

**CC(C)c1ccc(-c2ccc(F)cc2)s1**

- C-C: methyl radical, [CH3] + C[CH]c1ccc(-c2ccc(F)cc2)s1; 302
- C-H: C[C](C)c1ccc(-c2ccc(F)cc2)s1 + hydrogen atom, [H]; 340
- C-H: [CH2]C(C)c1ccc(-c2ccc(F)cc2)s1 + hydrogen atom, [H]; 426
- C-C: isopropyl radical, C[CH]C + Fc1ccc(-c2cc[c]s2)cc1; 446
- C-H: CC(C)c1ccc(-c2[c]cc(F)cc2)s1 + hydrogen atom, [H]; 473
- C-H: CC(C)c1c[c]c(-c2ccc(F)cc2)s1 + hydrogen atom, [H]; 481
- C-H: CC(C)c1ccc(-c2c[c]c(F)cc2)s1 + hydrogen atom, [H]; 481
- C-H: CC(C)c1[c]cc(-c2ccc(F)cc2)s1 + hydrogen atom, [H]; 482
- C-C: CC(C)c1cc[c]s1 + Fc1cc[c]cc1; 519
- C-F: CC(C)c1ccc(-c2cc[c]cc2)s1 + fluorine atom, [F]; 530

**CC(C)c1ccc(C(C)(C)C)s1**

- C-C: C[C](C)c1ccc(C(C)C)s1 + methyl radical, [CH3]; 305
- C-C: methyl radical, [CH3] + C[CH]c1ccc(C(C)(C)C)s1; 308
- C-H: C[C](C)c1ccc(C(C)(C)C)s1 + hydrogen atom, [H]; 346
- C-H: [CH2]C(C)c1ccc(C(C)(C)C)s1 + hydrogen atom, [H]; 426
- C-H: [CH2]C(C)(C)c1ccc(C(C)C)s1 + hydrogen atom, [H]; 429
- C-C: CC(C)c1cc[c]s1 + tert-butyl radical, C[C](C)C; 438
- C-C: isopropyl radical, C[CH]C + CC(C)(C)c1cc[c]s1; 444
- C-H: CC(C)c1c[c]c(C(C)(C)C)s1 + hydrogen atom, [H]; 479
- C-H: CC(C)c1[c]cc(C(C)(C)C)s1 + hydrogen atom, [H]; 481